**Computed proton affinities (gas phase, 298.15 K, ±0.5 kcal/mol)**

**CC(Cl)S(C)(=O)=O**

| ion formed | atom | proton affinity (kcal/mol) |
| --- | --- | --- |
| CC(Cl)S(C)(=O)=[OH+] | O | 188.9 |

**CC(Cl)c1ccc(C#N)cc1**

| ion formed | atom | proton affinity (kcal/mol) |
| --- | --- | --- |
| CC(Cl)c1ccc(C#[NH+])cc1 | N | 194.4 |

**CC(Cl)c1ccncc1**

| ion formed | atom | proton affinity (kcal/mol) |
| --- | --- | --- |
| CC(Cl)c1cc[nH+]cc1 | N | 223.2 |